Computed tautomers (gas phase, 298.15 K, ±1.7 to 4 kJ/mol):

| tautomer A | tautomer B | ΔH (A to B) (kJ/mol) | ΔG (A to B) (kJ/mol) | B at equilibrium (%) |
| --- | --- | --- | --- | --- |
| CC(=O)c1cc([N+](=O)[O-])nc(S(C)(=O)=O)n1 | C=C(O)c1cc([N+](=O)[O-])nc(S(C)(=O)=O)n1 | 28.0 | 31.1 | <1 |
| COc1ccnc(C)n1 | C=C1N=C(OC)C=CN1 | 90.8 | 92.4 | <1 |
| COc1ccnc(C)n1 | C=C1N=CC=C(OC)N1 | 119.4 | 120.4 | <1 |
| CC(=O)CC=C=Cc1ccncc1 | CC(=O)C=CC=Cc1ccncc1 | -70.1 | -69.1 | >99 |
| CC(=O)CC=C=Cc1ccncc1 | C=C(O)C=CC=Cc1ccncc1 | -31.0 | -26.7 | >99 |
| CC(=O)CC=C=Cc1ccncc1 | CC(O)=CC=C=Cc1ccncc1 | 18.8 | 22.8 | <1 |
| CC(=O)CC=C=Cc1ccncc1 | C=C(O)CC=C=Cc1ccncc1 | 47.8 | 51.2 | <1 |
| C=CNC(NO)Sc1cc(NC(=O)C(N)C#N)c(C)nn1 | CC=NC(NO)Sc1cc(=NC(O)=C(N)C#N)c(C)n[nH]1 | 67.4 | 66.5 | <1 |
| C=CNC(NO)Sc1cc(NC(=O)C(N)C#N)c(C)nn1 | C=CNC(NO)Sc1cc(=NC(=O)C(N)C#N)c(C)n[nH]1 | 36.4 | 39.1 | <1 |
| C=CNC(NO)Sc1cc(NC(=O)C(N)C#N)c(C)nn1 | C=CNC(NO)Sc1cc(=NC(O)=C(N)C#N)c(C)n[nH]1 | 54.7 | 58.7 | <1 |
| C=CNC(NO)Sc1cc(NC(=O)C(N)C#N)c(C)nn1 | C=CNC(NO)Sc1cc(N=C(O)C(N)C#N)c(C)nn1 | 58.0 | 55.5 | <1 |
| CC(=O)c1cc2cccc(C3CC3)c2[nH]1 | CC(O)=C1C=c2cccc(C3CC3)c2=N1 | 95.8 | 100.1 | <1 |
| CC(=O)c1cc2cccc(C3CC3)c2[nH]1 | C=C(O)C1C=c2cccc(C3CC3)c2=N1 | 188.1 | 191.2 | <1 |
| CC(=O)c1cc2cccc(C3CC3)c2[nH]1 | CC(=O)C1C=c2cccc(C3CC3)c2=N1 | 137.6 | 139.3 | <1 |
| CC(=O)c1cc2cccc(C3CC3)c2[nH]1 | C=C(O)c1cc2cccc(C3CC3)c2[nH]1 | 61.5 | 64.3 | <1 |
| CC(=O)C1CC(N(C)C)C(NN)(NNCCc2nnsn2)C1 | CC(O)=C1CC(N(C)C)C(NN)(NNCCc2nnsn2)C1 | 49.2 | 51.1 | <1 |
| CC(=O)C1CC(N(C)C)C(NN)(NNCCc2nnsn2)C1 | C=C(O)C1CC(N(C)C)C(NN)(NNCCc2nnsn2)C1 | 48.3 | 53.7 | <1 |